Geometry (calculated, gas phase, Å, at the energy minimum):

31
C16H13NO
C 0.3309 -2.4115 -0.2037
O -3.6822 0.5140 -0.8956
H 2.1515 -1.5174 2.5045
C -0.6879 2.5882 -0.8626
C 1.8583 2.5613 -0.3271
C 1.0804 -1.5951 0.6487
C 1.5848 -2.1450 1.8302
H -3.2820 3.1255 -2.4708
H 3.4180 -0.2431 0.7841
C 1.3448 -0.1821 0.3107
H 2.0605 3.5956 -0.5676
H -4.7731 2.6606 -1.6197
C 2.8608 1.7311 0.1285
C -1.6173 1.5776 -0.7726
C 2.6038 0.3831 0.4443
H 0.4060 -5.3111 1.5508
C -3.7056 2.8231 -1.5134
H 3.8656 2.1121 0.2421
C 0.3301 0.6737 -0.1512
N -0.9995 0.4268 -0.3483
C -3.0568 1.5497 -1.0463
C 0.5648 2.0335 -0.4663
H -1.4974 -0.4287 -0.1737
C 0.0904 -3.7421 0.1189
H -0.8820 3.6009 -1.1722
H -0.4845 -4.3611 -0.5553
H 1.7360 -3.8822 3.0737
C 0.5957 -4.2776 1.2983
C 1.3455 -3.4751 2.1515
H -0.0398 -2.0110 -1.1382
H -3.5198 3.6265 -0.8017
SMILES: CC(=O)c1cc2cccc(-c3ccccc3)c2[nH]1

28
C11H14O2S
C -1.2706 0.0049 1.3830
C -0.8555 -0.9412 -2.2713
H -0.8794 0.7408 -3.5660
H 1.2874 1.5724 -0.1902
H -1.7157 -0.9765 1.4829
H -0.1639 -0.6913 -4.2849
O -1.7917 -1.4596 -1.7052
H 0.2949 3.5048 0.9779
H -1.6936 3.2026 2.4192
H 1.1098 -1.6911 -2.0725
C -0.1531 0.1669 0.5640
S 2.1509 -1.4087 0.4408
H -1.9367 -0.5937 -4.0818
C -0.1494 2.5257 1.0889
C 0.5204 -0.8781 -1.6333
H 1.0931 -2.1067 2.4635
H -0.1300 -1.9203 0.1193
H -2.6965 0.9522 2.6724
C -1.8259 1.0919 2.0474
C 1.8467 -1.3634 2.2066
C -1.2645 2.3559 1.9027
C -0.9751 -0.3429 -3.6457
O 3.0062 -0.2370 0.1246
C 0.4041 1.4403 0.4185
H 2.7924 -1.6066 2.6844
H 1.0257 0.0468 -1.9116
C 0.4475 -1.0247 -0.1206
H 1.5226 -0.3636 2.4868
SMILES: CC(=O)C[C@H](c1ccccc1)[S@](C)=O

28
C11H14O2S
C 0.4270 0.1012 0.5623
H -2.1484 -3.0100 -1.1995
C -0.8203 -1.4949 -1.8714
H 0.4178 4.1894 0.0329
C -0.2174 0.6389 -0.6826
H -1.8876 0.3321 -1.9968
H 2.1265 -1.2212 3.7870
H 2.3407 -0.1652 -0.3607
C 0.3054 -0.5094 2.9007
H 1.1687 2.7221 0.7208
C 0.6498 3.1417 -0.1388
H 0.5272 0.7780 -1.4681
O -1.4658 2.7696 -1.6675
C -1.8440 -2.5628 -2.1472
H -1.3526 0.2347 1.7644
H -1.4197 -3.3286 -2.7882
O 0.3493 -1.6335 -2.1518
H -0.2702 -0.6061 3.8103
C 1.7767 -0.2495 0.5583
S -0.9192 2.3021 -0.3690
H -2.0665 -0.4823 -0.4522
C -0.3048 -0.0369 1.7439
H 1.2346 3.0298 -1.0502
C 1.6527 -0.8535 2.8882
C 2.3860 -0.7262 1.7131
C -1.3418 -0.2253 -1.2283
H 3.4311 -1.0009 1.6942
H -2.7350 -2.1334 -2.6038
SMILES: CC(=O)C[C@H](c1ccccc1)[S@@](C)=O

20
C5H9N3O2S
C -0.8372 -0.5320 1.0180
N -2.0713 3.0665 -0.3705
H -2.3971 0.8856 0.7077
C 0.5677 0.5686 -0.3951
H 1.4484 0.8510 -0.9442
H -0.3497 2.8541 -1.4583
C 0.4291 -0.5437 0.4910
C 1.5773 -2.8516 -0.4855
H 0.6002 -3.3241 -0.5139
N -1.4833 0.5421 0.4725
O 1.1944 -2.4383 2.0427
H -1.2914 -1.1781 1.7458
H -1.6181 3.7871 0.1808
C -0.6436 1.2109 -0.3724
O 2.9178 -1.0924 0.8486
N -1.1202 2.3042 -1.1049
H 2.3578 -3.5867 -0.3022
S 1.6317 -1.7258 0.8769
H 1.7775 -2.3042 -1.4023
H -2.6899 3.5070 -1.0347
SMILES: CS(=O)(=O)c1c[nH]c(NN)c1

25
C8H10N2O4S
N -0.7004 2.0834 0.8444
H 2.0960 -2.2589 1.7925
C -0.8968 -1.8315 0.2688
C 1.3594 -1.8470 1.1154
H -0.1981 -3.1548 1.7993
H -2.1607 3.1666 -0.1574
O -1.1327 1.3342 1.7017
H -1.9083 -2.2094 0.2547
C -1.5586 2.2945 -0.3999
H 1.0356 0.4649 -1.3324
H 3.1593 0.6364 0.8890
C 3.1244 -0.2569 0.2643
O 0.3360 2.7214 0.9012
H 3.4456 0.0262 -0.7363
C -0.5232 -0.8088 -0.5972
H -2.9931 0.8628 0.0147
H 3.8359 -0.9758 0.6648
H -0.8726 2.5183 -1.2089
S -1.7428 -0.0590 -1.6146
C 0.7751 -0.3121 -0.6260
C 0.0630 -2.3527 1.1243
O -2.8250 -0.9667 -1.7818
O -1.0790 0.5664 -2.7094
N -2.3734 1.1823 -0.7167
C 1.7346 -0.8236 0.2458
SMILES: Cc1cccc(S(=O)(=O)NC[N+](=O)[O-])c1

22
C9H9NOS2
C 0.8468 0.0802 1.0422
C -0.4955 -0.1815 0.7324
C -0.0407 0.3400 -1.6031
H 2.7490 0.7149 0.2796
H -1.9475 -0.2097 -0.8493
S 1.5877 -0.0019 2.6343
C -0.9124 -0.0329 -0.5880
H 1.2385 0.1165 -3.8578
C 0.2442 -0.5109 3.7303
H 1.9876 0.9495 -2.0329
C -1.5112 -0.6153 1.7519
H 0.5385 -0.1747 4.7220
C -0.5968 0.4522 -2.9841
N 0.3165 0.4823 -4.0001
O -1.7928 0.5333 -3.1922
H 0.1551 -1.5954 3.7362
S -1.3452 0.2163 3.3433
C 1.7218 0.4864 0.0276
H -0.0636 0.4258 -4.9281
H -1.4585 -1.6913 1.9293
H -2.5116 -0.3909 1.3874
C 1.2902 0.6071 -1.2809
SMILES: NC(=O)c1ccc2c(c1)CSCS2